# Tautomers, calculated (gas phase, 298.15 K, ±0.02 eV)

tautomer A,tautomer B,ΔH (A to B) (eV),ΔG (A to B) (eV)
CC(=O)OC(N)C(=O)OCC(C)C,C=C(O)OC(N)=C(O)OCC(C)C,2.324,2.339
CC(=O)OC(N)C(=O)OCC(C)C,C=C(O)OC(N)C(=O)OCC(C)C,1.193,1.232
CC(=O)OC(N)C(=O)OCC(C)C,CC(=O)OC(N)=C(O)OCC(C)C,1.172,1.161
CC(=O)OC(N)C(=O)OCC(C)C,CC(=O)OC(=N)C(O)OCC(C)C,0.829,0.823